# Bond lengths and angles, computed (isolated molecules, atoms numbered as in the SMILES, hydrogens last)

## CCCNCC=O

| bond | length (Å) |
| --- | --- |
| C1-C2 | 1.521 |
| C2-C3 | 1.516 |
| C3-N4 | 1.460 |
| N4-C5 | 1.442 |
| C5-C6 | 1.512 |
| C6=O7 | 1.207 |

| angle | value (degrees) |
| --- | --- |
| C1-C2-C3 | 111.8 |
| C2-C3-N4 | 110.8 |
| C3-N4-C5 | 112.6 |
| N4-C5-C6 | 115.7 |
| C5-C6-O7 | 123.7 |

## CS[C@H]1CCC[C@H](CN)C1

| bond | length (Å) |
| --- | --- |
| C1-S2 | 1.799 |
| S2-C3 | 1.821 |
| C3-C4 | 1.528 |
| C4-C5 | 1.525 |
| C5-C6 | 1.525 |
| C6-C7 | 1.527 |
| C7-C8 | 1.521 |
| C8-N9 | 1.462 |
| C7-C10 | 1.526 |
| C10-C3 | 1.528 |

| angle | value (degrees) |
| --- | --- |
| C1-S2-C3 | 99.7 |
| S2-C3-C4 | 108.5 |
| S2-C3-C10 | 113.3 |
| C4-C3-C10 | 110.5 |
| C3-C4-C5 | 111.9 |
| C4-C5-C6 | 111.0 |
| C5-C6-C7 | 111.8 |
| C6-C7-C8 | 111.8 |
| C6-C7-C10 | 110.2 |
| C8-C7-C10 | 109.8 |
| C7-C8-N9 | 111.6 |
| C7-C10-C3 | 113.3 |

## CS[C@H]1CCC[C@@H](CN)C1

| bond | length (Å) |
| --- | --- |
| C1-S2 | 1.800 |
| S2-C3 | 1.813 |
| C3-C4 | 1.525 |
| C4-C5 | 1.526 |
| C5-C6 | 1.525 |
| C6-C7 | 1.525 |
| C7-C8 | 1.522 |
| C8-N9 | 1.462 |
| C7-C10 | 1.527 |
| C10-C3 | 1.523 |

| angle | value (degrees) |
| --- | --- |
| C1-S2-C3 | 100.3 |
| S2-C3-C4 | 107.9 |
| S2-C3-C10 | 113.0 |
| C4-C3-C10 | 110.7 |
| C3-C4-C5 | 110.8 |
| C4-C5-C6 | 111.5 |
| C5-C6-C7 | 111.4 |
| C6-C7-C8 | 111.1 |
| C6-C7-C10 | 110.1 |
| C8-C7-C10 | 111.5 |
| C7-C8-N9 | 111.0 |
| C7-C10-C3 | 111.4 |

## C=C/C=C(/C(=O)C=O)C(C)(C)C

| bond | length (Å) |
| --- | --- |
| C1=C2 | 1.340 |
| C2-C3 | 1.452 |
| C3=C4 | 1.354 |
| C4-C5 | 1.482 |
| C5=O6 | 1.217 |
| C5-C7 | 1.535 |
| C7=O8 | 1.203 |
| C4-C9 | 1.530 |
| C9-C10 | 1.532 |
| C9-C11 | 1.535 |
| C9-C12 | 1.534 |

| angle | value (degrees) |
| --- | --- |
| C1-C2-C3 | 121.3 |
| C2-C3-C4 | 129.4 |
| C3-C4-C5 | 113.4 |
| C3-C4-C9 | 126.6 |
| C5-C4-C9 | 119.7 |
| C4-C5-O6 | 124.3 |
| C4-C5-C7 | 121.0 |
| O6-C5-C7 | 114.7 |
| C5-C7-O8 | 125.5 |
| C4-C9-C10 | 110.2 |
| C4-C9-C11 | 109.6 |
| C4-C9-C12 | 111.8 |
| C10-C9-C11 | 110.8 |
| C10-C9-C12 | 108.2 |